**Bond strengths of CC(C)c1cnc2c(c1)CC(C(C)(C)C)NC2, computed (gas phase, 298.15 K, from a machine-learned potential, ±0.6 kcal/mol)**

| bond | radicals formed | bond dissociation enthalpy (kcal/mol) |
| --- | --- | --- |
| C-C | methyl radical ([CH3]) + C[CH]c1cnc2c(c1)CC(C(C)(C)C)NC2 | 76.5 |
| C-C | isopropyl radical (C[CH]C) + CC(C)(C)C1Cc2c[c]cnc2CN1 | 101.5 |
| C-C | CC(C)c1cnc2c(c1)C[CH]NC2 + tert-butyl radical (C[C](C)C) | 79.3 |
| C-C | C[C](C)C1Cc2cc(C(C)C)cnc2CN1 + methyl radical ([CH3]) | 86.6 |
| C-H | [CH2]C(C)c1cnc2c(c1)CC(C(C)(C)C)NC2 + hydrogen atom ([H]) | 101.6 |
| C-H | C[C](C)c1cnc2c(c1)CC(C(C)(C)C)NC2 + hydrogen atom ([H]) | 87.1 |
| C-H | CC(C)c1[c]nc2c(c1)CC(C(C)(C)C)NC2 + hydrogen atom ([H]) | 106.3 |
| C-H | CC(C)c1[c]c2c(nc1)CNC(C(C)(C)C)C2 + hydrogen atom ([H]) | 111.0 |
| C-H | CC(C)c1cnc2c(c1)[CH]C(C(C)(C)C)NC2 + hydrogen atom ([H]) | 87.1 |
| C-H | CC(C)c1cnc2c(c1)C[C](C(C)(C)C)NC2 + hydrogen atom ([H]) | 92.1 |
| C-H | [CH2]C(C)(C)C1Cc2cc(C(C)C)cnc2CN1 + hydrogen atom ([H]) | 101.4 |
| N-H | CC(C)c1cnc2c(c1)CC(C(C)(C)C)[N]C2 + hydrogen atom ([H]) | 93.7 |
| C-H | CC(C)c1cnc2c(c1)CC(C(C)(C)C)N[CH]2 + hydrogen atom ([H]) | 78.5 |